Calculated conformers (gas phase, atoms numbered as in the SMILES, hydrogens last, ±0.004 eV)

CC(=O)[C@H](N)OC(=O)c1nnsn1:

conformer: shape | energy above the lowest (eV)
1: C1-C2-C4-N5 -99°; C2-C4-N5-H18 178°; C2-C4-O6-C7 -62°; C4-O6-C7-O8 -1°; O6-C7-C9-N10 178° | 0.000
2: C1-C2-C4-N5 164°; C2-C4-N5-H18 -5°; C2-C4-O6-C7 61°; C4-O6-C7-O8 -10°; O6-C7-C9-N10 180° | 0.089
3: C1-C2-C4-N5 170°; C2-C4-N5-H18 -49°; C2-C4-O6-C7 61°; C4-O6-C7-O8 -5°; O6-C7-C9-N10 -5° | 0.095
4: C1-C2-C4-N5 88°; C2-C4-N5-H18 172°; C2-C4-O6-C7 -68°; C4-O6-C7-O8 3°; O6-C7-C9-N10 177° | 0.143

CC(=O)[C@H](/N=N/c1n[nH]cc1C=O)S(=O)(=O)c1nccnn1:

1: C1-C2-C4-N5 -140°; C2-C4-N5-N6 139°; N5-N6-C7-N8 176°; C10-C11-C12-O13 -5°; C2-C4-S14-O15 174° | 0.000
2: C1-C2-C4-N5 15°; C2-C4-N5-N6 139°; N5-N6-C7-N8 17°; C10-C11-C12-O13 1°; C2-C4-S14-O15 178° | 0.055
3: C1-C2-C4-N5 17°; C2-C4-N5-N6 140°; N5-N6-C7-N8 19°; C10-C11-C12-O13 2°; C2-C4-S14-O15 46° | 0.066
4: C1-C2-C4-N5 45°; C2-C4-N5-N6 147°; N5-N6-C7-N8 43°; C10-C11-C12-O13 -172°; C2-C4-S14-O15 82° | 0.096

CC(=O)[C@](NN)(OC(=O)O[C@H]1CCCNC1)c1ncon1:

1: C1-C2-C4-N5 -70°; C2-C4-N5-N6 -62°; C4-N5-N6-H26 89°; C2-C4-O7-C8 -66°; C4-O7-C8-O9 -7°; O10 on C11 equatorial | 0.000
2: C1-C2-C4-N5 157°; C2-C4-N5-N6 73°; C4-N5-N6-H26 81°; C2-C4-O7-C8 62°; C4-O7-C8-O9 -4°; O10 on C11 equatorial; hydrogen bond N5-H···O9 2.26 Å | 0.007
3: C1-C2-C4-N5 -49°; C2-C4-N5-N6 -57°; C4-N5-N6-H26 163°; C2-C4-O7-C8 -68°; C4-O7-C8-O9 -18° | 0.066
4: C1-C2-C4-N5 -45°; C2-C4-N5-N6 -58°; C4-N5-N6-H26 -82°; C2-C4-O7-C8 -179°; C4-O7-C8-O9 -6°; hydrogen bond N5-H···O9 2.22 Å | 0.138
5: C1-C2-C4-N5 -43°; C2-C4-N5-N6 -59°; C4-N5-N6-H26 -82°; C2-C4-O7-C8 -174°; C4-O7-C8-O9 -5°; hydrogen bond N5-H···O9 2.29 Å | 0.159

CC(=O)[C@](NN)(OC(=O)O[C@@H]1CCCNC1)c1ncon1:

1: C1-C2-C4-N5 -113°; C2-C4-N5-N6 -173°; C4-N5-N6-H26 32°; C2-C4-O7-C8 -52°; C4-O7-C8-O9 2°; O10 on C11 equatorial | 0.000
2: C1-C2-C4-N5 62°; C2-C4-N5-N6 41°; C4-N5-N6-H26 83°; C2-C4-O7-C8 -177°; C4-O7-C8-O9 176°; O10 on C11 equatorial | 0.194
3: C1-C2-C4-N5 -68°; C2-C4-N5-N6 93°; C4-N5-N6-H26 -151°; C2-C4-O7-C8 -65°; C4-O7-C8-O9 -14°; O10 on C11 equatorial | 0.238
4: C1-C2-C4-N5 -58°; C2-C4-N5-N6 90°; C4-N5-N6-H26 -150°; C2-C4-O7-C8 -60°; C4-O7-C8-O9 162°; O10 on C11 equatorial | 0.330

CC(=O)[C@H](NO)NC(=O)c1nnns1:

1: C1-C2-C4-N5 -44°; C2-C4-N5-O6 -63°; C4-N5-O6-H20 -56°; C2-C4-N7-C8 -168°; C4-N7-C8-O9 -8° | 0.000
2: C1-C2-C4-N5 -51°; C2-C4-N5-O6 150°; C4-N5-O6-H20 54°; C2-C4-N7-C8 -179°; C4-N7-C8-O9 -5°; hydrogen bond O6-H···O9 1.84 Å | 0.043
3: C1-C2-C4-N5 157°; C2-C4-N5-O6 149°; C4-N5-O6-H20 126°; C2-C4-N7-C8 -98°; C4-N7-C8-O9 9° | 0.052
4: C1-C2-C4-N5 -112°; C2-C4-N5-O6 -170°; C4-N5-O6-H20 -125°; C2-C4-N7-C8 -52°; C4-N7-C8-O9 3° | 0.100
5: C1-C2-C4-N5 -51°; C2-C4-N5-O6 -69°; C4-N5-O6-H20 131°; C2-C4-N7-C8 -155°; C4-N7-C8-O9 172°; hydrogen bond N5-H···N11 2.25 Å | 0.149

CC(=O)[C@H](NO)OC(=O)[C@]12CSC[C@H]1[C@H]([N+](=O)[O-])C[C@H](C(C)C)C2:

1: C1-C2-C4-N5 -95°; C2-C4-N5-O6 178°; C4-N5-O6-H30 -126°; C2-C4-O7-C8 -65°; C4-O7-C8-O9 -2°; C8 on C10 equatorial; C11 on C10 axial; C13 on C14 equatorial; N16 on C15 equatorial; C21 on C20 equatorial | 0.000
2: C1-C2-C4-N5 154°; C2-C4-N5-O6 151°; C4-N5-O6-H30 125°; C2-C4-O7-C8 -98°; C4-O7-C8-O9 6°; C8 on C10 equatorial; C11 on C10 axial; C13 on C14 equatorial; N16 on C15 equatorial; C21 on C20 equatorial | 0.028
3: C1-C2-C4-N5 -55°; C2-C4-N5-O6 -62°; C4-N5-O6-H30 -54°; C2-C4-O7-C8 -72°; C4-O7-C8-O9 -8°; C8 on C10 equatorial; C11 on C10 axial; C13 on C14 equatorial; N16 on C15 equatorial; C21 on C20 equatorial | 0.040
4: C1-C2-C4-N5 -101°; C2-C4-N5-O6 179°; C4-N5-O6-H30 -126°; C2-C4-O7-C8 -69°; C4-O7-C8-O9 1°; C8 on C10 equatorial; C11 on C10 axial; C13 on C14 equatorial; N16 on C15 equatorial; C21 on C20 equatorial | 0.053
5: C1-C2-C4-N5 128°; C2-C4-N5-O6 -49°; C4-N5-O6-H30 -120°; C2-C4-O7-C8 -131°; C4-O7-C8-O9 1°; C8 on C10 equatorial; C11 on C10 axial; C13 on C14 equatorial; N16 on C15 equatorial; C21 on C20 equatorial | 0.060